Bonds broken and formed (computed, isolated molecules, 298.15 K, bond dissociation enthalpies in kJ/mol, machine-learned potential, ±3 kJ/mol)

CCc1ccc2cc(OC)oc2c1 + S (hydrogen sulfide) -> CCc1ccc2cc(S)oc2c1 + CO (methanol); broken C-O in CCc1ccc2cc(OC)oc2c1 462, S-H in S (hydrogen sulfide) 380; formed C-S in CCc1ccc2cc(S)oc2c1 396, O-H in CO (methanol) 438; ΔH 842 - 834 = 8 kJ/mol

CC(C)(C)NN(c1cccc(N)c1)C(O)[Si](C)(C)C + [H][H] (hydrogen) -> C (methane) + CC(C)NN(c1cccc(N)c1)C(O)[Si](C)(C)C; broken C-C in CC(C)(C)NN(c1cccc(N)c1)C(O)[Si](C)(C)C 337, H-H in [H][H] (hydrogen) 435; formed C-H in C (methane) 438, C-H in CC(C)NN(c1cccc(N)c1)C(O)[Si](C)(C)C 371; ΔH 772 - 809 = -37 kJ/mol